Geometry (calculated, isolated molecules, Å, at the energy minimum)

27
C11H14FN
H 4.087 2.762 -2.415
H 2.386 2.781 -0.783
C 1.333 -0.180 -2.034
N 1.498 0.925 -1.103
C -0.503 0.437 0.246
C -1.849 0.167 0.031
H 0.924 0.153 -2.995
H 2.288 -0.663 -2.211
H 1.210 -0.049 1.435
H -3.474 -2.806 2.230
C 2.423 1.908 -1.420
H -0.420 1.764 -1.427
C 3.391 1.943 -2.339
H -2.372 0.668 -0.774
H 0.007 -1.664 2.861
C 0.156 -0.234 1.275
C -0.522 -1.147 2.070
C -1.877 -1.416 1.864
H 0.650 -0.902 -1.593
F 3.634 0.960 -3.235
C -2.612 -2.386 2.745
C 0.231 1.443 -0.602
H -3.575 -0.948 0.644
C -2.529 -0.746 0.833
H -2.973 -1.893 3.648
H -1.964 -3.205 3.053
H 0.452 2.328 -0.004
SMILES: Cc1ccc(CN(C)/C=C\F)cc1

10
C4H3N3
H 0.507 -0.743 -0.864
N 3.232 -2.103 0.267
C -0.464 0.551 0.508
N 1.551 -0.608 0.999
N 2.396 -1.396 0.552
H -3.283 1.491 -1.678
C -2.470 1.217 -1.054
C -1.543 0.902 -0.347
C 0.503 -0.291 0.119
H -0.429 0.981 1.499
SMILES: C#C/C=C/N=[N+]=[N-]

13
C5H5N3
C 0.407 -1.490 1.076
C -0.937 -0.921 1.049
C -0.103 0.776 -0.594
C -1.090 0.264 0.138
N 1.450 2.753 -2.706
H -1.219 -0.633 2.065
H -2.072 0.717 0.087
N 0.636 2.293 -2.065
C 1.521 -1.951 1.089
H 2.496 -2.368 1.110
H 0.898 0.362 -0.580
N -0.343 1.896 -1.422
H -1.644 -1.699 0.752
SMILES: C#CC/C=C/N=[N+]=[N-]

12
C4H5N3
H 2.331 -1.141 -1.561
C -0.935 0.390 0.273
C 2.396 -0.955 -0.497
N -3.036 1.157 0.373
N -3.924 1.580 0.937
H -0.035 -0.275 -1.494
C 1.357 -0.449 0.180
H 1.451 -0.274 1.246
H -0.866 0.572 1.339
C 0.089 -0.113 -0.430
H 3.325 -1.193 -0.003
N -2.153 0.702 -0.363
SMILES: C=C/C=C/N=[N+]=[N-]

12
C4H5N3
C -0.801 0.910 -0.296
N 1.278 -0.382 1.248
C 0.707 -1.005 0.117
C -0.256 -0.400 -0.593
N 2.157 -1.033 1.823
H -0.395 1.428 0.563
H -2.149 2.461 -0.782
C -1.764 1.484 -1.029
N 2.973 -1.528 2.434
H 1.080 -1.986 -0.147
H -2.184 0.985 -1.892
H -0.648 -0.934 -1.447
SMILES: C=C/C=C\N=[N+]=[N-]

15
C5H7N3
H -0.181 0.273 2.145
H -0.130 1.630 0.185
H -1.725 0.272 -1.281
H 0.990 -1.214 -0.267
C 0.251 0.870 -0.502
N 0.034 -1.903 4.534
C -0.501 0.807 -2.891
N 0.259 -1.757 3.432
H -1.254 0.614 -3.641
H 0.465 1.155 -3.232
N 0.556 -1.735 2.233
H 1.169 1.263 -0.944
C -0.750 0.629 -1.596
C 0.548 -0.381 0.266
C 0.268 -0.523 1.561
SMILES: C=CC/C=C/N=[N+]=[N-]